## Conformers, calculated (gas phase, atoms numbered as in the SMILES, hydrogens last, ±0.004 eV)

### Clc1ccc(-c2cccc([C@H]3CO3)c2)cc1

| conformer | shape | relative energy (eV) |
| --- | --- | --- |
| 1 | C4-C5-C6-C7 38°; C9-C10-C11-C12 -47° | 0.000 |
| 2 | C4-C5-C6-C7 -143°; C9-C10-C11-C12 129° | 0.000 |

### CC(=O)N[C@H]1C[C@H]2CCCCC[C@H]2CCC[C@@H]1/C=C\C1CC1

| conformer | shape | relative energy (eV) |
| --- | --- | --- |
| 1 | C1-C2-N4-C5 -170°; C2-N4-C5-C6 -64°; C16-C17-C18-C19 122°; C18-C19-C20-C21 -143° | 0.000 |
| 2 | C1-C2-N4-C5 175°; C2-N4-C5-C6 72°; C16-C17-C18-C19 134°; C18-C19-C20-C21 132° | 0.056 |
| 3 | C1-C2-N4-C5 173°; C2-N4-C5-C6 71°; C16-C17-C18-C19 131°; C18-C19-C20-C21 -163° | 0.062 |
| 4 | C1-C2-N4-C5 175°; C2-N4-C5-C6 139°; C16-C17-C18-C19 113°; C18-C19-C20-C21 -61° | 0.200 |
| 5 | C1-C2-N4-C5 176°; C2-N4-C5-C6 75°; C16-C17-C18-C19 117°; C18-C19-C20-C21 53° | 0.237 |

### CC(=O)N[C@H]1C[C@H]2CCCCC[C@@H]2CCC[C@@H]1/C=C\C1CC1

| conformer | shape | relative energy (eV) |
| --- | --- | --- |
| 1 | C1-C2-N4-C5 172°; C2-N4-C5-C6 73°; C16-C17-C18-C19 129°; C18-C19-C20-C21 128° | 0.000 |
| 2 | C1-C2-N4-C5 -172°; C2-N4-C5-C6 -62°; C16-C17-C18-C19 127°; C18-C19-C20-C21 -142° | 0.069 |
| 3 | C1-C2-N4-C5 -171°; C2-N4-C5-C6 -63°; C16-C17-C18-C19 122°; C18-C19-C20-C21 -142° | 0.124 |
| 4 | C1-C2-N4-C5 169°; C2-N4-C5-C6 147°; C16-C17-C18-C19 141°; C18-C19-C20-C21 -153° | 0.144 |
| 5 | C1-C2-N4-C5 172°; C2-N4-C5-C6 129°; C16-C17-C18-C19 105°; C18-C19-C20-C21 -78° | 0.243 |

### CC(=O)N[C@H]1C[C@@H]2CCCCC[C@H]2CCC[C@@H]1/C=C/C1CC1

| conformer | shape | relative energy (eV) |
| --- | --- | --- |
| 1 | C1-C2-N4-C5 175°; C2-N4-C5-C6 119°; C16-C17-C18-C19 -103°; C18-C19-C20-C21 143° | 0.000 |
| 2 | C1-C2-N4-C5 175°; C2-N4-C5-C6 76°; C16-C17-C18-C19 117°; C18-C19-C20-C21 -145° | 0.047 |
| 3 | C1-C2-N4-C5 177°; C2-N4-C5-C6 155°; C16-C17-C18-C19 121°; C18-C19-C20-C21 145° | 0.070 |
| 4 | C1-C2-N4-C5 -177°; C2-N4-C5-C6 123°; C16-C17-C18-C19 -2°; C18-C19-C20-C21 -94° | 0.122 |
| 5 | C1-C2-N4-C5 172°; C2-N4-C5-C6 141°; C16-C17-C18-C19 114°; C18-C19-C20-C21 85° | 0.144 |